## Computed conformers (isolated molecules, atoms numbered as in the SMILES, hydrogens last, ±0.4 kJ/mol)

### CC(=O)NCNC(=O)c1ccccc1

| conformer | shape | ΔE (kJ/mol) |
| --- | --- | --- |
| 1 | C1-C2-N4-C5 172°; C2-N4-C5-N6 -69°; N4-C5-N6-C7 -70°; C5-N6-C7-O8 -7°; N6-C7-C9-C10 15° | 0.00 |
| 2 | C1-C2-N4-C5 172°; C2-N4-C5-N6 -67°; N4-C5-N6-C7 -71°; C5-N6-C7-O8 -10°; N6-C7-C9-C10 157° | 1.66 |
| 3 | C1-C2-N4-C5 174°; C2-N4-C5-N6 -65°; N4-C5-N6-C7 -74°; C5-N6-C7-O8 -11°; N6-C7-C9-C10 -26° | 1.72 |
| 4 | C1-C2-N4-C5 170°; C2-N4-C5-N6 -65°; N4-C5-N6-C7 -69°; C5-N6-C7-O8 -11°; N6-C7-C9-C10 164° | 1.95 |
| 5 | C1-C2-N4-C5 -16°; C2-N4-C5-N6 -83°; N4-C5-N6-C7 -67°; C5-N6-C7-O8 -6°; N6-C7-C9-C10 22° | 21.87 |

### CC[C@H]1C[C@@H](CN)CC[C@@H]1CN

| conformer | shape | ΔE (kJ/mol) |
| --- | --- | --- |
| 1 | C1-C2-C3-C4 56°; C4-C5-C6-N7 -175°; C5-C6-N7-H24 -61°; C9-C10-C11-N12 -70°; C10-C11-N12-H33 68°; C2 on C3 equatorial; C6 on C5 equatorial; C11 on C10 equatorial | 0.00 |
| 2 | C1-C2-C3-C4 -70°; C4-C5-C6-N7 -63°; C5-C6-N7-H24 -171°; C9-C10-C11-N12 59°; C10-C11-N12-H33 -73°; C2 on C3 equatorial; C6 on C5 equatorial; C11 on C10 equatorial | 0.29 |
| 3 | C1-C2-C3-C4 -66°; C4-C5-C6-N7 -174°; C5-C6-N7-H24 172°; C9-C10-C11-N12 -66°; C10-C11-N12-H33 169°; C2 on C3 equatorial; C6 on C5 equatorial; C11 on C10 equatorial | 1.14 |
| 4 | C1-C2-C3-C4 -70°; C4-C5-C6-N7 -175°; C5-C6-N7-H24 -72°; C9-C10-C11-N12 58°; C10-C11-N12-H33 58°; C2 on C3 equatorial; C6 on C5 equatorial; C11 on C10 equatorial | 1.55 |
| 5 | C1-C2-C3-C4 -71°; C4-C5-C6-N7 -63°; C5-C6-N7-H24 60°; C9-C10-C11-N12 59°; C10-C11-N12-H33 -176°; C2 on C3 equatorial; C6 on C5 equatorial; C11 on C10 equatorial | 2.08 |